**Computed deprotonation enthalpies of C1CCC2CCC2NC1 (gas phase, 298.15 K, machine-learned potential, ±0.5 kcal/mol)**

ion formed: atom, deprotonation enthalpy (kcal/mol)
C1CCC2CCC2[N-]C1: N, 386.5